## Bonds broken and formed, computed (isolated molecules, 298.15 K, bond dissociation enthalpies in kcal/mol, ±0.5 kcal/mol)

c1ccc(-c2nc3ccc(C4CC4)cc3[nH]2)cc1 + hydrogen chloride, Cl → Clc1nc2ccc(C3CC3)cc2[nH]1 + benzene, c1ccccc1; broken C-C in c1ccc(-c2nc3ccc(C4CC4)cc3[nH]2)cc1 124.3, Cl-H in hydrogen chloride, Cl 103.0; formed C-Cl in Clc1nc2ccc(C3CC3)cc2[nH]1 98.6, C-H in benzene, c1ccccc1 112.6; ΔH 227.3 - 211.2 = 16.1 kcal/mol

c1ccc(CCCc2ccccn2)cc1 + hydrogen sulfide, S → SCc1ccccc1 + 2-ethylpyridine, CCc1ccccn1; broken C-C in c1ccc(CCCc2ccccn2)cc1 78.9, S-H in hydrogen sulfide, S 90.9; formed C-S in SCc1ccccc1 62.3, C-H in 2-ethylpyridine, CCc1ccccn1 101.9; ΔH 169.8 - 164.2 = 5.6 kcal/mol

COc1ccc(C(O)(O)CC(F)F)cc1 + hydrogen chloride, Cl → COc1ccc(C(O)(O)CCl)cc1 + FCF; broken C-C in COc1ccc(C(O)(O)CC(F)F)cc1 97.6, Cl-H in hydrogen chloride, Cl 103.0; formed C-Cl in COc1ccc(C(O)(O)CCl)cc1 86.3, C-H in FCF 101.6; ΔH 200.6 - 187.9 = 12.7 kcal/mol

C=Cc1nc(C2CC2)c[nH]1 + hydrogen peroxide, OO → C=C(O)c1nc(C2CC2)c[nH]1 + water, O; broken C-H in C=Cc1nc(C2CC2)c[nH]1 106.1, O-O in hydrogen peroxide, OO 50.1; formed C-O in C=C(O)c1nc(C2CC2)c[nH]1 108.8, H-O in water, O 118.6; ΔH 156.2 - 227.4 = -71.2 kcal/mol

CC(C)(C)C(N)C(=O)OCO + hydrogen, [H][H] → O=COCO + CC(C)(C)CN; broken C-C in CC(C)(C)C(N)C(=O)OCO 87.3, H-H in hydrogen, [H][H] 104.1; formed C-H in O=COCO 99.7, C-H in CC(C)(C)CN 92.8; ΔH 191.4 - 192.5 = -1.1 kcal/mol

NC(C[N+](=O)[O-])C[N+](=O)[O-] + hydrogen sulfide, S → O=[N+]([O-])CS + NCC[N+](=O)[O-]; broken C-C in NC(C[N+](=O)[O-])C[N+](=O)[O-] 78.8, S-H in hydrogen sulfide, S 90.9; formed C-S in O=[N+]([O-])CS 72.1, C-H in NCC[N+](=O)[O-] 89.5; ΔH 169.7 - 161.6 = 8.1 kcal/mol

N#CCC(=O)NCC=O + hydrogen fluoride, F → N#CCF + O=CCNC=O; broken C-C in N#CCC(=O)NCC=O 80.3, F-H in hydrogen fluoride, F 136.3; formed C-F in N#CCF 98.7, C-H in O=CCNC=O 95.0; ΔH 216.6 - 193.7 = 22.9 kcal/mol